**Calculated deprotonation enthalpies (isolated molecules, 298.15 K, machine-learned potential, ±0.6 kcal/mol)**

**O=CC1CCC(=O)C([N+](=O)[O-])C1**

{"ion_formed": "O=CC1CCC(=O)[C-]([N+](=O)[O-])C1", "atom": "C", "deprotonation_enthalpy_kcal_per_mol": 333.1}
{"ion_formed": "O=C[C-]1CCC(=O)C([N+](=O)[O-])C1", "atom": "C", "deprotonation_enthalpy_kcal_per_mol": 343.6}
{"ion_formed": "O=CC1C[CH-]C(=O)C([N+](=O)[O-])C1", "atom": "C", "deprotonation_enthalpy_kcal_per_mol": 347.1}

**CC(=O)C1CCC(=O)C(C(F)(F)F)C1**

{"ion_formed": "CC(=O)C1CCC(=O)[C-](C(F)(F)F)C1", "atom": "C", "deprotonation_enthalpy_kcal_per_mol": 346.3}
{"ion_formed": "CC(=O)[C-]1CCC(=O)C(C(F)(F)F)C1", "atom": "C", "deprotonation_enthalpy_kcal_per_mol": 352.8}
{"ion_formed": "CC(=O)C1C[CH-]C(=O)C(C(F)(F)F)C1", "atom": "C", "deprotonation_enthalpy_kcal_per_mol": 354.4}
{"ion_formed": "[CH2-]C(=O)C1CCC(=O)C(C(F)(F)F)C1", "atom": "C", "deprotonation_enthalpy_kcal_per_mol": 354.6}

**COc1cccc2cc(C(N)=O)[nH]c12**

{"ion_formed": "COc1cccc2cc(C(N)=O)[n-]c12", "atom": "N", "deprotonation_enthalpy_kcal_per_mol": 339.7}
{"ion_formed": "COc1cccc2cc(C([NH-])=O)[nH]c12", "atom": "N", "deprotonation_enthalpy_kcal_per_mol": 350.4}

**Oc1ccnnc1CC1CCOC1**

{"ion_formed": "[O-]c1ccnnc1CC1CCOC1", "atom": "O", "deprotonation_enthalpy_kcal_per_mol": 331.4}

**CC(=O)OC(CC(F)(F)F)C1CC1**

{"ion_formed": "[CH2-]C(=O)OC(CC(F)(F)F)C1CC1", "atom": "C", "deprotonation_enthalpy_kcal_per_mol": 364.2}

**C=C(C)CC(=O)OCOC(C)=O**

{"ion_formed": "C=C(C)[CH-]C(=O)OCOC(C)=O", "atom": "C", "deprotonation_enthalpy_kcal_per_mol": 349.9}
{"ion_formed": "C=C(C)CC(=O)OCOC([CH2-])=O", "atom": "C", "deprotonation_enthalpy_kcal_per_mol": 362.4}

**COC(=O)N1CCC(CO)C1**

{"ion_formed": "COC(=O)N1CCC(C[O-])C1", "atom": "O", "deprotonation_enthalpy_kcal_per_mol": 366.3}

**COC(=O)C1CC(N(C)C)OC1=O**

{"ion_formed": "COC(=O)[C-]1CC(N(C)C)OC1=O", "atom": "C", "deprotonation_enthalpy_kcal_per_mol": 342.2}